## Geometry, computed (gas phase, Å, at the energy minimum)

32
C11H20O
H -0.6848 -1.7640 -1.1180
H -1.3570 2.7213 -1.1192
H 1.7030 3.1180 0.9703
C -2.1853 -0.9153 1.1430
C -0.8215 -1.5035 1.5373
H 1.1666 -0.7125 1.0526
H -2.5245 1.2519 0.5269
O 0.9613 -2.7952 -0.4142
C 1.1573 1.5969 -1.2065
C -1.8055 0.4542 0.6451
H 0.1536 -3.8198 -2.0246
H 1.7309 -3.0573 -2.3202
C 0.2594 1.8138 0.0145
C -0.7010 2.9623 -0.2822
C 0.1742 -0.7948 0.6061
H 1.8621 1.4259 1.4434
H -0.6026 -1.2300 2.5700
H -0.7648 -2.5866 1.4502
H 0.8845 -1.0163 -1.4432
C 1.1210 -3.5761 -1.5734
C 0.3117 -1.5727 -0.6960
H 1.9240 0.8477 -1.0092
C 1.1442 2.2103 1.2043
H 0.5760 1.2793 -2.0728
H -2.8817 -0.8784 1.9804
H -2.6698 -1.5018 0.3566
H 1.6631 2.5297 -1.4600
H -1.3202 3.1943 0.5842
H 1.6203 -4.4954 -1.2808
H 0.5352 2.3983 2.0885
H -0.1354 3.8585 -0.5397
C -0.4946 0.5570 0.3866

Structure: COC[C@@H]1CCC=C1C(C)(C)C

27
C9H16O2
H -2.8424 -1.1243 1.7441
C -0.6722 0.9031 0.5723
H 1.9905 0.2227 0.0235
C 1.3638 -0.5748 0.4403
H 0.2727 0.2881 -1.7131
H 0.7977 2.4229 0.2405
H 0.0542 3.0798 -2.0058
C -1.8818 0.3460 0.4672
H 2.0057 -1.2465 1.0221
C 0.2765 0.0003 1.3321
H -0.8604 -0.8319 2.9713
H 1.2041 -2.4312 -2.2357
H -2.7131 0.7873 -0.0681
H 2.3815 -1.1424 -1.8979
C -0.2979 2.1410 -1.5808
C -1.9588 -1.0069 1.1164
H -0.1991 -2.0650 1.9033
C 1.7329 -1.8998 -1.4501
H -0.8557 3.0177 0.2894
H -1.3396 2.0024 -1.8880
O 0.7597 -1.2985 -0.6188
C -0.2271 2.1945 -0.0582
O 0.5219 1.1264 -2.1260
C -0.6536 -1.0755 1.9299
H 0.7924 0.5585 2.1192
H -1.9971 -1.7880 0.3538
H 2.3450 -2.6056 -0.8827

Structure: COC[C@@H]1CCC=C1CCO

20
C7H11FO
C -0.6901 -0.1731 0.5355
C 1.4047 -0.6436 1.7586
H -0.7507 2.8213 -2.6795
H -0.0684 0.8331 2.3404
O -0.7285 1.4479 -1.1987
C -0.4842 0.0832 -0.9468
C -0.4904 -1.6200 0.8557
H -1.1635 -0.5396 -1.5412
H 1.7545 -0.5706 2.7878
H 0.8477 1.3301 0.9261
F -1.3946 -2.5116 0.4270
C 0.3908 0.4760 1.4204
H 0.4593 1.5368 -2.8942
H 2.2903 -0.5983 1.1208
H -1.2605 1.1952 -3.1846
C 0.6325 -1.9090 1.5018
H 0.5453 -0.1768 -1.2304
H 0.9593 -2.9029 1.7646
H -1.6941 0.1628 0.7984
C -0.5595 1.7589 -2.5617

Structure: COC[C@@H]1CCC=C1F

36
C15H20O
C 0.1502 -3.3626 -0.9601
H -2.5830 4.9577 -0.6560
C -2.4048 2.5285 0.4552
C 3.4687 -0.6274 0.0580
H 3.8809 -1.5713 -0.3019
C -1.0342 0.1578 -0.2013
O -3.1430 3.6104 0.8192
C -2.2281 0.1287 0.5369
H -3.3684 5.6026 0.8015
C -0.3290 -1.0801 -0.5617
H 0.7463 -1.8880 1.7954
H -1.6731 5.0739 0.8706
H 3.6188 0.1218 -0.7204
H 2.1881 -2.7579 1.2604
H -0.1892 -4.0405 -1.7442
H 2.3143 -2.9798 -1.0569
H 4.0472 -0.3275 0.9321
C 1.1605 -1.1142 -0.8416
H -0.8027 3.5308 -0.5846
H -3.8214 1.2616 1.4313
H 2.3345 -1.4518 2.4298
H -2.6192 -0.8208 0.8758
C -2.9056 1.2878 0.8583
H 0.3606 -3.9791 -0.0814
H 1.6372 0.2009 0.7654
C -2.6522 4.8776 0.4302
H 1.4234 -0.3789 -1.6078
C 1.3770 -2.5403 -1.3949
H -1.9076 -2.5337 -0.4530
C -1.2168 2.5875 -0.2637
C 1.9924 -0.7706 0.4083
C -0.8649 -2.3072 -0.6313
H 1.4147 -2.4989 -2.4829
H 0.3746 1.4733 -1.1432
C 1.7992 -1.7763 1.5375
C -0.5455 1.4060 -0.5791

Structure: COc1ccc(C2=CCC[C@@H]2C(C)C)cc1